Computed geometry (gas phase, Å, at the energy minimum)

35
C10H15N3O4S3
N -0.398 4.238 -0.845
C 0.902 0.109 -0.806
S 2.723 1.317 -2.514
H -0.310 4.555 1.163
N 0.011 4.004 0.388
O -1.684 1.114 0.382
H 2.588 1.234 -0.148
C -0.651 -1.279 2.492
H 0.113 3.238 -2.621
H 2.077 -2.116 -0.735
H 3.093 -2.586 0.648
N 0.856 3.004 0.553
H -2.853 -1.850 -1.102
H 0.292 -1.654 2.878
H 1.727 0.746 -3.204
C -2.558 -0.806 -1.144
C -0.536 -2.575 0.317
C 2.107 -2.242 0.349
O -3.117 -0.670 1.355
H -1.404 -3.149 0.644
C 0.689 -0.340 0.637
S 0.924 -3.511 0.836
C 0.231 3.304 -1.556
C 1.015 2.536 -0.685
H -0.536 -2.506 -0.768
H -3.426 -0.184 -1.357
H -1.768 -0.633 -1.864
C -0.557 -1.188 0.965
H -0.845 -0.297 2.921
O 0.418 -0.453 -1.762
S -2.063 -0.272 0.466
H -1.456 -1.947 2.786
O 1.895 -1.008 1.010
C 1.840 1.311 -0.936
H 0.659 0.555 1.257

Structure: C[C@]1(S(C)(=O)=O)CSCO[C@H]1C(=O)[C@@H](S)c1cn[nH]n1

35
C10H15N3O4S3
C -0.376 1.816 1.663
N -3.457 0.038 2.636
O 0.773 1.856 -1.022
C 1.179 -2.825 0.622
C 0.508 0.756 0.998
C 2.405 -0.668 -1.157
C 0.276 2.120 -2.316
H -4.465 0.304 0.889
O 1.284 0.072 1.618
N -2.631 1.187 0.890
H 2.755 -0.715 -0.131
C 0.273 0.631 -0.504
N -3.626 0.490 1.408
H -1.810 0.279 3.920
H -0.687 -0.585 -2.737
H -0.813 0.593 -0.647
C 0.401 -0.521 -2.696
H 0.805 -1.361 -3.256
H -0.478 2.648 0.968
C -1.724 1.192 1.868
H 0.594 3.122 -2.589
H -0.816 2.058 -2.310
O 0.042 -3.048 -1.672
C -2.240 0.473 2.955
H 2.827 0.216 -1.629
S 0.944 0.981 -3.540
O -1.110 -1.710 0.076
S 0.368 2.471 3.173
C 0.886 -0.583 -1.231
H 0.615 -3.684 0.980
H 1.371 -2.120 1.421
H 2.093 -3.153 0.137
S 0.105 -2.111 -0.584
H 2.754 -1.544 -1.705
H 0.977 1.325 3.505

Structure: C[C@]1(S(C)(=O)=O)CSCO[C@@H]1C(=O)[C@H](S)c1cn[nH]n1

27
C9H16O2
H -1.813 -0.187 -2.592
C 2.018 1.011 1.050
C 1.015 -2.499 1.107
C -2.489 0.160 -1.824
O -0.203 0.036 1.089
H -3.303 0.773 -2.180
H 1.508 -3.303 0.568
H 1.144 -0.360 2.490
H 1.718 1.843 1.690
H -2.345 1.294 0.072
H 3.057 0.769 1.273
H 2.238 0.599 -1.046
H 1.097 -2.679 2.182
C -1.903 0.473 -0.478
H -3.732 -0.761 -0.223
H 0.175 1.757 -1.770
H 2.383 2.303 -0.640
C 1.832 1.390 -0.414
C -0.427 0.326 -0.296
H -0.041 -2.467 0.837
H -0.047 2.421 -0.151
C 1.152 -0.179 1.411
C -2.744 -0.754 -0.656
O 1.675 -1.300 0.748
H -2.234 -1.706 -0.646
H -0.079 -0.526 -0.893
C 0.348 1.567 -0.709

Structure: CO[C@H]1CCC[C@H](C2CC2)O1

27
C9H16O2
H 1.024 2.283 -1.064
C 1.070 -0.482 -1.173
C -0.898 1.482 -0.535
H 0.002 -0.691 2.907
C 1.945 -2.624 -0.870
H -1.795 1.109 -1.036
C -0.414 0.411 0.431
H -1.662 -1.394 3.132
H -0.978 1.616 2.825
C -1.058 -0.603 2.718
H 1.912 -0.089 -0.575
H 0.448 0.803 0.995
H 1.179 -2.943 -0.166
H -2.648 0.925 3.036
C -1.645 0.782 2.664
H 2.281 -3.472 -1.459
C 0.181 1.798 -1.565
O 1.435 -1.669 -1.783
C -1.468 -0.015 1.403
H -2.363 -0.415 0.944
O -0.002 -0.748 -0.287
C 0.662 0.515 -2.232
H 1.507 0.699 -2.895
H -0.139 0.059 -2.818
H 2.793 -2.211 -0.315
H -1.178 2.373 0.028
H -0.190 2.501 -2.310

Structure: CO[C@H]1CCC[C@@H](C2CC2)O1

17
C7H7N3
H 2.570 2.440 0.316
N -1.412 -1.026 0.412
H 2.395 0.712 -1.448
N -0.855 -3.742 -1.494
H -1.008 0.922 2.123
N -1.872 -1.555 -0.807
C 1.753 1.734 0.324
H -2.203 -0.691 0.940
C -0.261 0.881 1.341
C -0.359 -0.089 0.342
H 0.858 2.530 2.108
C -1.300 -2.722 -1.167
H 0.558 -0.914 -1.425
C 0.602 -0.148 -0.664
H -1.908 -0.882 -1.564
C 1.651 0.767 -0.666
C 0.792 1.783 1.330

Structure: N#CNNc1ccccc1